## Calculated conformers of C1NC[C@@H]2OCO[C@@H]2O1 (isolated molecules, atoms numbered as in the SMILES, hydrogens last, from a machine-learned potential, ±0.1 kcal/mol)

conformer	shape	ΔE (kcal/mol)
1	O5 on C4 axial; O7 on C8 equatorial	0.00
2	differs in other angles	1.01
3	differs in other angles	1.63